Calculated bond strengths (gas phase, 298.15 K, ±0.5 kcal/mol):

**CCc1ccc2cc(OC(C)=O)oc2c1**

bond	radicals formed	bond dissociation enthalpy (kcal/mol)
C-O	CCc1ccc2cc([O])oc2c1 + C[C]=O	54.7
C-C	[CH3] + [CH2]c1ccc2cc(OC(C)=O)oc2c1	76.6
C-H	C[CH]c1ccc2cc(OC(C)=O)oc2c1 + [H]	86.4
C-C	CCc1ccc2cc(O[C]=O)oc2c1 + [CH3]	95.5
C-H	[CH2]C(=O)Oc1cc2ccc(CC)cc2o1 + [H]	98.0
C-H	[CH2]Cc1ccc2cc(OC(C)=O)oc2c1 + [H]	101.7
C-C	[CH2]C + CC(=O)Oc1cc2cc[c]cc2o1	102.4
C-O	CCc1ccc2c[c]oc2c1 + CC([O])=O	106.7
C-H	CCc1[c]cc2cc(OC(C)=O)oc2c1 + [H]	113.0
C-H	CCc1c[c]c2cc(OC(C)=O)oc2c1 + [H]	113.5
C-H	CCc1[c]c2oc(OC(C)=O)cc2cc1 + [H]	115.0
C-H	CCc1ccc2[c]c(OC(C)=O)oc2c1 + [H]	121.0

**CS(=O)(=O)CC(O)CC(=O)O**

bond	radicals formed	bond dissociation enthalpy (kcal/mol)
C-S	[CH3] + O=C(O)CC(O)C[S](=O)=O	73.5
C-S	C[S](=O)=O + [CH2]C(O)CC(=O)O	73.9
C-C	CS(=O)(=O)C[CH]O + [CH2]C(=O)O	81.8
C-C	[CH2]S(C)(=O)=O + O=C(O)C[CH]O	90.7
C-H	CS(=O)(=O)C[C](O)CC(=O)O + [H]	92.1
C-C	[CH2]C(O)CS(C)(=O)=O + O=[C]O	95.4
C-O	CS(=O)(=O)C[CH]CC(=O)O + [OH]	95.5
C-H	CS(=O)(=O)CC(O)[CH]C(=O)O + [H]	96.0
C-H	CS(=O)(=O)[CH]C(O)CC(=O)O + [H]	102.6
C-H	[CH2]S(=O)(=O)CC(O)CC(=O)O + [H]	104.3
O-H	CS(=O)(=O)CC([O])CC(=O)O + [H]	110.1
C-O	CS(=O)(=O)CC(O)C[C]=O + [OH]	110.6
O-H	CS(=O)(=O)CC(O)CC([O])=O + [H]	111.5

**CC(F)CCC(C)(C)C**

bond	radicals formed	bond dissociation enthalpy (kcal/mol)
C-C	[CH2]CC(C)F + C[C](C)C	86.0
C-C	C[C](C)CCC(C)F + [CH3]	87.0
C-C	[CH2]C(C)F + [CH2]C(C)(C)C	90.3
C-C	C[CH]F + [CH2]CC(C)(C)C	90.6
C-C	[CH3] + CC(C)(C)CC[CH]F	92.5
C-H	C[C](F)CCC(C)(C)C + [H]	98.4
C-H	CC(F)[CH]CC(C)(C)C + [H]	99.3
C-H	CC(F)C[CH]C(C)(C)C + [H]	99.6
C-H	[CH2]C(C)(C)CCC(C)F + [H]	101.9
C-H	[CH2]C(F)CCC(C)(C)C + [H]	103.1
C-F	C[CH]CCC(C)(C)C + [F]	115.5

**C=C(C)C(CO)CCC**

bond	radicals formed	bond dissociation enthalpy (kcal/mol)
C-C	C=C(C)[CH]CCC + [CH2]O	73.8
C-C	C=C(C)[CH]CO + [CH2]CC	77.7
C-H	C=C(C)[C](CO)CCC + [H]	87.3
C-H	[CH2]C(=C)C(CO)CCC + [H]	88.4
C-C	[CH2]C(CO)C(=C)C + [CH2]C	89.0
C-C	[CH2]CC(CO)C(=C)C + [CH3]	89.0
C-H	C=C(C)C([CH]O)CCC + [H]	94.4
C-O	[CH2]C(CCC)C(=C)C + [OH]	95.1
C-C	C=[C]C + CCC[CH]CO	98.5
C-H	C=C(C)C(CO)C[CH]C + [H]	98.5
C-C	C=[C]C(CO)CCC + [CH3]	98.6
C-H	C=C(C)C([CH]CC)CO + [H]	99.1
C-H	[CH2]CCC(CO)C(=C)C + [H]	101.0
O-H	C=C(C)C(C[O])CCC + [H]	105.8
C-H	[CH]=C(C)C(CO)CCC + [H]	111.9

**O=S(=O)(NCC1CC1)c1cccc(C(F)(F)F)c1**

bond	radicals formed	bond dissociation enthalpy (kcal/mol)
N-S	O=[S](=O)c1cccc(C(F)(F)F)c1 + [NH]CC1CC1	75.7
C-S	O=[S](=O)NCC1CC1 + FC(F)(F)c1c[c]ccc1	84.4
C-N	[NH]S(=O)(=O)c1cccc(C(F)(F)F)c1 + [CH2]C1CC1	88.2
C-H	O=S(=O)(N[CH]C1CC1)c1cccc(C(F)(F)F)c1 + [H]	94.0
C-C	[CH2]NS(=O)(=O)c1cccc(C(F)(F)F)c1 + [CH]1CC1	95.2
N-H	O=S(=O)([N]CC1CC1)c1cccc(C(F)(F)F)c1 + [H]	101.7
C-H	O=S(=O)(NC[C]1CC1)c1cccc(C(F)(F)F)c1 + [H]	107.8
C-H	O=S(=O)(NCC1[CH]C1)c1cccc(C(F)(F)F)c1 + [H]	109.1
C-C	O=S(=O)(NCC1CC1)c1c[c]ccc1 + F[C](F)F	109.6
C-H	O=S(=O)(NCC1CC1)c1c[c]cc(C(F)(F)F)c1 + [H]	113.7
C-H	O=S(=O)(NCC1CC1)c1cc[c]c(C(F)(F)F)c1 + [H]	114.6
C-H	O=S(=O)(NCC1CC1)c1[c]ccc(C(F)(F)F)c1 + [H]	114.7
C-H	O=S(=O)(NCC1CC1)c1[c]c(C(F)(F)F)ccc1 + [H]	115.4
C-F	O=S(=O)(NCC1CC1)c1cccc([C](F)F)c1 + [F]	118.6

**CS(=O)(=O)c1nc2ccc([N+](=O)[O-])cc2[nH]1**

bond	radicals formed	bond dissociation enthalpy (kcal/mol)
C-N	CS(=O)(=O)c1nc2cc[c]cc2[nH]1 + O=[N+][O-]	73.3
C-S	[CH3] + O=[N+]([O-])c1ccc2nc([S](=O)=O)[nH]c2c1	75.0
C-S	C[S](=O)=O + O=[N+]([O-])c1ccc2n[c][nH]c2c1	82.4
C-H	[CH2]S(=O)(=O)c1nc2ccc([N+](=O)[O-])cc2[nH]1 + [H]	105.0
N-H	CS(=O)(=O)C1=Nc2ccc([N+](=O)[O-])cc2[N]1 + [H]	105.8
C-H	CS(=O)(=O)c1nc2[c]cc([N+](=O)[O-])cc2[nH]1 + [H]	115.7
C-H	CS(=O)(=O)c1nc2c[c]c([N+](=O)[O-])cc2[nH]1 + [H]	115.9
C-H	CS(=O)(=O)c1nc2ccc([N+](=O)[O-])[c]c2[nH]1 + [H]	116.8

**NC(=O)COc1cccc(C=O)c1**

bond	radicals formed	bond dissociation enthalpy (kcal/mol)
C-O	[CH2]C(N)=O + [O]c1cccc(C=O)c1	65.0
C-C	N[C]=O + [CH2]Oc1cccc(C=O)c1	85.4
C-H	NC(=O)COc1cccc([C]=O)c1 + [H]	91.4
C-H	NC(=O)[CH]Oc1cccc(C=O)c1 + [H]	91.5
C-C	NC(=O)COc1c[c]ccc1 + [CH]=O	99.1
C-O	NC(=O)C[O] + O=Cc1c[c]ccc1	101.2
C-N	[NH2] + O=[C]COc1cccc(C=O)c1	101.8
C-H	NC(=O)COc1c[c]cc(C=O)c1 + [H]	113.2
C-H	NC(=O)COc1[c]ccc(C=O)c1 + [H]	113.5
C-H	NC(=O)COc1[c]c(C=O)ccc1 + [H]	114.5
C-H	NC(=O)COc1cc[c]c(C=O)c1 + [H]	114.5
N-H	[NH]C(=O)COc1cccc(C=O)c1 + [H]	115.7

**O=Cn1cncn1**

bond	radicals formed	bond dissociation enthalpy (kcal/mol)
C-N	[CH]=O + C1=NC=N[N]1	96.3
C-H	O=[C]n1cncn1 + [H]	98.7
C-H	O=Cn1cn[c]n1 + [H]	119.2
C-H	O=Cn1[c]ncn1 + [H]	119.8